Bonds broken and formed, calculated (isolated molecules, 298.15 K, bond dissociation enthalpies in kJ/mol, from a machine-learned potential, ±2 kJ/mol):

CN(C)c1ccnc(S)n1 + hydrogen ([H][H]) → hydrogen sulfide (S) + CN(C)c1ccncn1
Broken: S-C in CN(C)c1ccnc(S)n1 363.1, H-H in hydrogen ([H][H]) 435.4
Formed: S-H in hydrogen sulfide (S) 380.5, C-H in CN(C)c1ccncn1 450.5
ΔH = 798.5 - 831.0 = -32.5 kJ/mol

CC(C)c1cc(F)[nH]n1 + bromine (BrBr) → CC(C)Br + Fc1cc(Br)n[nH]1
Broken: C-C in CC(C)c1cc(F)[nH]n1 447.7, Br-Br in bromine (BrBr) 192.5
Formed: C-Br in CC(C)Br 297.8, C-Br in Fc1cc(Br)n[nH]1 351.4
ΔH = 640.2 - 649.2 = -9.0 kJ/mol